One bond to hydrogen stretched or pressed, computed positions (Å) and forces (eV/Å, ±0.009). Atoms in the order of the SMILES, hydrogens last

| molecule | bond | relaxed length (Å) | length (Å) | force on H, away from its neighbour (eV/Å) | energy above the relaxed shape (eV) |
| --- | --- | --- | --- | --- | --- |
| CP(C)/C(CC(=O)O)=N\O | C3–H14 | 1.089 | 1.306 | -3.975 | 0.531 |
| COC/C=C/[C@H]1C[C@H]1CF | C9–H23 | 1.089 | 0.959 | 6.368 | 0.365 |
| C#Cc1cccc(/C=C/CC=C)c1 | C6–H17 | 1.082 | 0.996 | 3.877 | 0.154 |
| C[S@](=O)C/N=C/C=O | C1–H11 | 1.086 | 0.956 | 6.509 | 0.374 |
| C[S@](=O)COC(=O)OCC1CCC1 | C1–H16 | 1.088 | 1.306 | -4.029 | 0.537 |
| O=C(CC(=O)c1ccc(C(F)(F)F)cc1)B(O)O | C14–H23 | 1.082 | 1.405 | -4.832 | 1.057 |

CP(C)/C(CC(=O)O)=N\O:

atom x y z Fx Fy Fz
C1 -1.703 -1.163 1.005 -0.029 0.031 0.032
P2 -0.221 -0.248 1.589 0.043 -0.128 -0.191
C3 1.083 -1.403 0.999 -0.622 -1.031 -3.223
C4 -0.130 1.070 0.311 -0.037 0.056 0.010
C5 0.988 1.192 -0.682 0.020 -0.011 -0.007
C6 0.850 0.230 -1.834 0.004 0.029 -0.020
O7 -0.066 -0.524 -2.024 -0.038 0.018 -0.047
O8 1.906 0.320 -2.667 -0.003 -0.005 0.003
N9 -0.971 2.038 0.256 0.024 -0.036 -0.005
O10 -1.990 1.884 1.205 -0.006 0.014 0.004
H11 -1.629 -1.393 -0.057 0.018 0.004 0.010
H12 -2.592 -0.567 1.192 -0.002 -0.006 0.003
H13 -1.774 -2.088 1.578 0.011 0.000 -0.002
H14 0.893 -1.814 -0.226 0.632 1.172 3.747
H15 2.070 -0.954 1.096 0.018 -0.032 -0.170
H16 1.058 -2.268 1.662 -0.032 -0.074 -0.160
H17 0.991 2.201 -1.097 0.002 -0.004 0.007
H18 1.963 1.030 -0.222 -0.005 -0.002 -0.006
H19 1.739 -0.304 -3.385 0.004 0.011 0.013
H20 -2.497 2.692 1.096 0.000 -0.005 0.006

COC/C=C/[C@H]1C[C@H]1CF:

atom x y z Fx Fy Fz
C1 -2.732 0.249 -0.910 0.016 0.010 0.037
O2 -2.121 -0.423 -1.990 0.000 -0.008 -0.017
C3 -1.281 -1.480 -1.556 -0.012 -0.023 -0.009
C4 0.013 -0.981 -0.994 0.007 0.031 -0.029
C5 0.366 -1.128 0.284 0.003 0.005 0.037
C6 1.607 -0.624 0.914 0.010 0.004 -0.002
C7 2.505 0.373 0.245 -0.033 -0.003 0.007
C8 1.692 0.795 1.440 0.085 0.025 0.108
C9 0.563 1.738 1.208 2.448 0.759 5.497
F10 -0.458 1.506 2.128 -0.091 -0.015 0.118
H11 -3.386 -0.428 -0.350 0.008 0.008 -0.005
H12 -1.998 0.669 -0.217 -0.015 -0.012 -0.015
H13 -3.327 1.053 -1.332 -0.007 0.000 -0.002
H14 -1.102 -2.090 -2.441 -0.003 0.015 0.016
H15 -1.802 -2.096 -0.812 0.006 0.006 -0.007
H16 0.662 -0.457 -1.687 -0.007 -0.012 0.011
H17 -0.312 -1.656 0.949 0.002 0.010 -0.008
H18 2.106 -1.345 1.548 -0.007 0.001 -0.008
H19 2.198 0.762 -0.715 -0.001 -0.004 -0.008
H20 3.570 0.260 0.366 0.020 0.002 0.005
H21 2.215 0.925 2.376 0.015 -0.013 -0.006
H22 0.878 2.773 1.333 0.056 0.002 0.085
H23 0.191 1.621 0.332 -2.500 -0.787 -5.804

C#Cc1cccc(/C=C/CC=C)c1:

atom x y z Fx Fy Fz
C1 1.246 -4.562 -1.213 0.022 -0.025 -0.017
C2 0.535 -3.786 -0.622 -0.008 0.016 0.008
C3 -0.304 -2.863 0.078 -0.029 0.002 0.013
C4 -1.389 -3.328 0.832 0.011 0.024 -0.003
C5 -2.200 -2.420 1.494 0.065 -0.050 -0.046
C6 -1.936 -1.057 1.417 2.187 -2.404 -1.788
C7 -0.852 -0.575 0.680 0.059 -0.054 -0.037
C8 -0.600 0.871 0.648 0.000 -0.014 0.000
C9 0.500 1.476 0.187 -0.024 -0.008 0.017
C10 0.694 2.963 0.179 -0.010 0.019 0.007
C11 0.837 3.495 -1.218 -0.006 -0.001 -0.003
C12 1.929 4.101 -1.681 0.019 0.011 -0.013
C13 -0.046 -1.494 0.005 0.006 -0.019 -0.015
H14 1.872 -5.245 -1.732 -0.008 0.005 0.005
H15 -1.584 -4.389 0.883 -0.002 -0.020 -0.001
H16 -3.041 -2.773 2.075 -0.011 0.002 0.002
H17 -2.522 -0.411 1.897 -2.283 2.515 1.870
H18 -1.390 1.489 1.065 -0.006 0.012 0.004
H19 1.315 0.888 -0.221 0.005 0.004 -0.005
H20 -0.158 3.437 0.671 0.011 -0.015 -0.008
H21 1.589 3.223 0.748 0.005 0.004 0.002
H22 -0.012 3.346 -1.875 -0.001 -0.002 0.001
H23 2.794 4.257 -1.049 -0.011 -0.001 -0.006
H24 1.985 4.460 -2.699 0.000 -0.008 0.015
H25 0.787 -1.158 -0.596 0.010 0.007 0.001

C[S@](=O)C/N=C/C=O:

atom x y z Fx Fy Fz
C1 -1.943 -0.253 -1.110 4.976 3.792 -0.108
S2 -0.514 -1.335 -1.208 0.085 0.046 0.025
O3 -0.401 -2.016 0.102 -0.020 0.007 -0.025
C4 0.776 -0.023 -1.197 0.008 -0.021 -0.007
N5 0.639 0.752 -0.003 0.014 -0.021 0.010
C6 1.172 0.253 1.044 -0.013 0.026 0.004
C7 0.980 0.975 2.327 0.010 -0.030 -0.002
O8 1.496 0.617 3.358 -0.002 0.003 -0.006
H9 -1.971 0.381 -1.996 0.074 0.042 0.026
H10 -1.882 0.342 -0.203 0.091 0.036 -0.045
H11 -2.709 -0.824 -1.090 -5.206 -3.905 0.133
H12 0.636 0.582 -2.090 -0.003 0.006 -0.009
H13 1.713 -0.583 -1.258 -0.006 0.003 0.004
H14 1.775 -0.655 1.060 0.000 -0.001 0.003
H15 0.336 1.865 2.263 -0.007 0.016 -0.003

C[S@](=O)COC(=O)OCC1CCC1:

atom x y z Fx Fy Fz
C1 1.366 1.184 3.705 0.984 0.630 -3.298
S2 0.079 -0.067 3.690 -0.001 0.023 -0.148
O3 -0.066 -0.559 5.080 0.065 0.039 -0.018
C4 1.085 -1.338 2.857 0.007 0.015 -0.029
O5 1.408 -0.941 1.536 -0.019 -0.056 -0.010
C6 0.481 -1.260 0.609 0.031 0.008 0.031
O7 -0.534 -1.864 0.822 -0.038 -0.017 0.001
O8 0.909 -0.793 -0.553 0.023 0.008 -0.008
C9 0.007 -1.006 -1.661 0.012 0.003 -0.008
C10 -1.063 0.054 -1.707 -0.011 0.008 -0.011
C11 -0.502 1.457 -2.041 -0.027 0.016 -0.001
C12 -0.836 1.203 -3.529 -0.013 0.022 0.012
C13 -1.775 0.060 -3.083 -0.030 0.002 -0.003
H14 0.940 2.076 4.156 0.034 0.080 -0.154
H15 2.194 0.814 4.308 0.084 0.017 -0.144
H16 1.741 1.429 2.478 -1.161 -0.757 3.783
H17 0.497 -2.251 2.876 0.001 0.005 -0.002
H18 2.016 -1.446 3.408 -0.004 0.002 0.004
H19 0.650 -0.957 -2.538 0.001 0.001 0.000
H20 -0.425 -2.001 -1.579 -0.007 -0.013 0.001
H21 -1.698 -0.029 -0.828 0.003 0.000 0.001
H22 0.535 1.648 -1.773 0.009 0.003 -0.004
H23 -1.128 2.243 -1.620 0.011 -0.012 -0.001
H24 -1.279 2.023 -4.089 0.000 -0.013 0.011
H25 0.023 0.832 -4.083 0.023 -0.009 -0.013
H26 -1.758 -0.867 -3.656 0.008 0.003 0.006
H27 -2.807 0.395 -2.992 0.015 -0.007 0.002

O=C(CC(=O)c1ccc(C(F)(F)F)cc1)B(O)O:

atom x y z Fx Fy Fz
O1 -1.212 0.482 -3.067 0.008 0.010 0.000
C2 -1.991 0.523 -2.131 -0.021 -0.017 -0.005
C3 -1.691 1.423 -0.932 0.024 -0.019 -0.009
C4 -1.418 0.574 0.290 -0.025 -0.006 0.038
O5 -2.348 0.122 0.936 0.022 0.010 -0.012
C6 -0.012 0.259 0.657 0.059 0.013 -0.051
C7 1.034 0.433 -0.247 0.020 0.015 -0.061
C8 2.332 0.085 0.114 -0.115 0.014 0.037
C9 2.575 -0.415 1.385 0.124 -0.129 0.279
C10 3.964 -0.806 1.803 0.049 -0.025 0.077
F11 4.887 -0.413 0.923 -0.015 0.001 -0.002
F12 4.284 -0.271 2.987 0.022 -0.002 -0.049
F13 4.076 -2.133 1.933 -0.005 0.029 -0.015
C14 1.533 -0.591 2.296 0.754 -1.514 3.819
C15 0.242 -0.264 1.928 -0.027 -0.133 0.360
B16 -3.353 -0.360 -2.192 0.024 0.015 0.002
O17 -4.163 -0.541 -1.136 -0.013 -0.004 0.021
O18 -3.661 -0.904 -3.387 0.023 0.001 -0.035
H19 -0.865 2.083 -1.181 0.007 0.005 0.002
H20 -2.584 2.007 -0.711 -0.016 0.008 0.005
H21 0.847 0.812 -1.243 0.001 -0.011 0.026
H22 3.144 0.207 -0.585 0.026 -0.006 0.003
H23 1.803 -1.099 3.578 -0.905 1.744 -4.415
H24 -0.585 -0.405 2.609 0.010 0.011 -0.034
H25 -3.800 -0.219 -0.300 -0.002 -0.002 -0.004
H26 -2.975 -0.706 -4.032 -0.023 -0.006 0.023